Tautomeric equilibria, computed (isolated molecules, 298.15 K, from a machine-learned potential, ±0.014 eV)

tautomer A,tautomer B,ΔH (A to B) (eV),ΔG (A to B) (eV)
O=C(O)CC1CN1,OC(O)=CC1CN1,0.785,0.775